Computed reaction enthalpies from bond strengths (isolated molecules, 298.15 K, bond dissociation enthalpies in kJ/mol, ±2 kJ/mol)

CC(=O)Nc1ccc(C(C)(C)C)cn1 + CCl -> CC + CC(=O)Nc1ccc(C(C)(C)Cl)cn1; broken C-C in CC(=O)Nc1ccc(C(C)(C)C)cn1 317, C-Cl in CCl 350; formed C-C in CC 377, C-Cl in CC(=O)Nc1ccc(C(C)(C)Cl)cn1 304; ΔH 667 - 681 = -14 kJ/mol

C=C(C)C(C)CC + Br -> CBr + C=CC(C)CC; broken C-C in C=C(C)C(C)CC 413, Br-H in Br 365; formed C-Br in CBr 294, C-H in C=CC(C)CC 451; ΔH 778 - 745 = 33 kJ/mol